# Enthalpies of homolysis (calculated, gas phase, 298.15 K, ±2 kJ/mol)

## C#Cc1ccc2c([N+](=O)[O-])c[nH]c2c1

| bond | radicals formed | enthalpy of homolysis (kJ/mol) |
| --- | --- | --- |
| C-C | [C]#C + O=[N+]([O-])c1c[nH]c2c[c]ccc12 | 586 |
| C-H | [C]#Cc1ccc2c([N+](=O)[O-])c[nH]c2c1 + hydrogen atom ([H]) | 545 |
| C-H | C#Cc1[c]cc2c([N+](=O)[O-])c[nH]c2c1 + hydrogen atom ([H]) | 479 |
| C-H | C#Cc1c[c]c2c([N+](=O)[O-])c[nH]c2c1 + hydrogen atom ([H]) | 482 |
| C-H | C#Cc1ccc2c([N+](=O)[O-])[c][nH]c2c1 + hydrogen atom ([H]) | 511 |
| N-H | C#Cc1ccc2c(c1)[N]C=C2[N+](=O)[O-] + hydrogen atom ([H]) | 396 |
| C-H | C#Cc1[c]c2[nH]cc([N+](=O)[O-])c2cc1 + hydrogen atom ([H]) | 483 |
| C-N | C#Cc1ccc2[c]c[nH]c2c1 + O=[N+][O-] | 338 |

## C=Cc1c[nH]c2cc(C#N)ccc12

| bond | radicals formed | enthalpy of homolysis (kJ/mol) |
| --- | --- | --- |
| C-C | vinyl radical ([CH]=C) + N#Cc1ccc2[c]c[nH]c2c1 | 517 |
| C-C | C=Cc1c[nH]c2c[c]ccc12 + [C]#N | 565 |
| C-H | [CH]=Cc1c[nH]c2cc(C#N)ccc12 + hydrogen atom ([H]) | 461 |
| C-H | C=[C]c1c[nH]c2cc(C#N)ccc12 + hydrogen atom ([H]) | 433 |
| C-H | C=Cc1[c][nH]c2cc(C#N)ccc12 + hydrogen atom ([H]) | 501 |
| N-H | C=CC1=C[N]c2cc(C#N)ccc21 + hydrogen atom ([H]) | 365 |
| C-H | C=Cc1c[nH]c2[c]c(C#N)ccc12 + hydrogen atom ([H]) | 482 |
| C-H | C=Cc1c[nH]c2cc(C#N)[c]cc12 + hydrogen atom ([H]) | 480 |
| C-H | C=Cc1c[nH]c2cc(C#N)c[c]c12 + hydrogen atom ([H]) | 469 |

## C=Cc1c[nH]c2cc(C(C)(C)C)ccc12

| bond | radicals formed | enthalpy of homolysis (kJ/mol) |
| --- | --- | --- |
| C-C | vinyl radical ([CH]=C) + CC(C)(C)c1ccc2[c]c[nH]c2c1 | 517 |
| C-C | C=Cc1c[nH]c2c[c]ccc12 + tert-butyl radical (C[C](C)C) | 413 |
| C-C | C=Cc1c[nH]c2cc([C](C)C)ccc12 + methyl radical ([CH3]) | 316 |
| C-H | [CH]=Cc1c[nH]c2cc(C(C)(C)C)ccc12 + hydrogen atom ([H]) | 462 |
| C-H | C=[C]c1c[nH]c2cc(C(C)(C)C)ccc12 + hydrogen atom ([H]) | 432 |
| C-H | C=Cc1[c][nH]c2cc(C(C)(C)C)ccc12 + hydrogen atom ([H]) | 499 |
| N-H | C=CC1=C[N]c2cc(C(C)(C)C)ccc21 + hydrogen atom ([H]) | 359 |
| C-H | C=Cc1c[nH]c2[c]c(C(C)(C)C)ccc12 + hydrogen atom ([H]) | 469 |
| C-H | [CH2]C(C)(C)c1ccc2c(C=C)c[nH]c2c1 + hydrogen atom ([H]) | 428 |
| C-H | C=Cc1c[nH]c2cc(C(C)(C)C)[c]cc12 + hydrogen atom ([H]) | 467 |
| C-H | C=Cc1c[nH]c2cc(C(C)(C)C)c[c]c12 + hydrogen atom ([H]) | 466 |

## C=Cc1c[nH]c2cc(C(C)=O)ccc12

| bond | radicals formed | enthalpy of homolysis (kJ/mol) |
| --- | --- | --- |
| C-C | vinyl radical ([CH]=C) + CC(=O)c1ccc2[c]c[nH]c2c1 | 517 |
| C-C | C=Cc1c[nH]c2c[c]ccc12 + acetyl radical (C[C]=O) | 416 |
| C-C | C=Cc1c[nH]c2cc([C]=O)ccc12 + methyl radical ([CH3]) | 354 |
| C-H | [CH]=Cc1c[nH]c2cc(C(C)=O)ccc12 + hydrogen atom ([H]) | 462 |
| C-H | C=[C]c1c[nH]c2cc(C(C)=O)ccc12 + hydrogen atom ([H]) | 433 |
| C-H | C=Cc1[c][nH]c2cc(C(C)=O)ccc12 + hydrogen atom ([H]) | 499 |
| N-H | C=CC1=C[N]c2cc(C(C)=O)ccc21 + hydrogen atom ([H]) | 365 |
| C-H | C=Cc1c[nH]c2[c]c(C(C)=O)ccc12 + hydrogen atom ([H]) | 473 |
| C-H | [CH2]C(=O)c1ccc2c(C=C)c[nH]c2c1 + hydrogen atom ([H]) | 405 |
| C-H | C=Cc1c[nH]c2cc(C(C)=O)[c]cc12 + hydrogen atom ([H]) | 469 |
| C-H | C=Cc1c[nH]c2cc(C(C)=O)c[c]c12 + hydrogen atom ([H]) | 468 |